Calculated positions (bohr), molecules relaxed and distorted. Atoms in the order of the SMILES, hydrogens last

FC(F)CSSC[SiH3]:

0.0157 hartree higher:
atom x y z
F1 6.828 -0.063 1.743
C2 4.466 0.930 1.225
F3 3.451 -0.452 -0.656
C4 2.956 0.644 3.507
S5 -0.041 2.073 3.551
S6 -2.577 -0.312 1.715
C7 -2.388 0.493 -1.616
Si8 -4.549 -1.726 -3.320
H9 4.571 2.825 0.668
H10 2.607 -1.317 3.986
H11 3.857 1.513 5.191
H12 -2.972 2.366 -2.024
H13 -0.466 0.152 -2.263
H14 -3.789 -4.300 -3.143
H15 -4.544 -1.024 -5.826
H16 -7.224 -1.595 -2.434

Relaxed:
atom x y z
F1 6.822 -0.030 1.697
C2 4.465 0.889 1.243
F3 3.505 -0.476 -0.712
C4 2.868 0.562 3.575
S5 -0.155 2.160 3.423
S6 -2.510 -0.358 1.725
C7 -2.419 0.427 -1.593
Si8 -4.612 -1.730 -3.376
H9 4.637 2.844 0.628
H10 2.586 -1.441 3.951
H11 3.867 1.414 5.163
H12 -3.015 2.384 -1.845
H13 -0.506 0.202 -2.312
H14 -3.718 -4.360 -3.187
H15 -4.632 -0.935 -6.048
H16 -7.187 -1.550 -2.327

CC(=O)C[C@H]1N[C@@H]1NC(C)=O:

Relaxed:
atom x y z
C1 -4.872 -1.014 2.573
C2 -4.716 0.774 0.377
O3 -5.241 3.002 0.552
C4 -3.727 -0.278 -2.092
C5 -0.999 0.488 -2.498
N6 -0.231 3.159 -2.362
C7 0.592 1.428 -0.404
N8 3.241 0.961 -0.364
C9 4.171 -1.059 0.910
C10 6.996 -1.411 0.822
O11 2.781 -2.496 2.062
H12 -6.287 -2.460 2.169
H13 -5.380 -0.004 4.283
H14 -3.065 -1.980 2.809
H15 -3.839 -2.336 -2.098
H16 -4.883 0.458 -3.632
H17 -0.037 -0.538 -3.981
H18 -1.693 4.212 -1.697
H19 -0.239 1.584 1.458
H20 4.361 2.125 -1.360
H21 7.708 -1.484 2.747
H22 7.398 -3.218 -0.067
H23 7.961 0.084 -0.209

0.0160 hartree higher:
atom x y z
C1 -4.871 -0.949 2.578
C2 -4.627 0.717 0.369
O3 -5.249 2.995 0.611
C4 -3.748 -0.334 -2.060
C5 -0.985 0.504 -2.546
N6 -0.133 3.203 -2.297
C7 0.535 1.408 -0.415
N8 3.155 0.890 -0.403
C9 4.184 -1.057 0.855
C10 7.027 -1.323 0.842
O11 2.789 -2.499 1.988
H12 -6.332 -2.464 2.216
H13 -5.350 -0.006 4.250
H14 -3.079 -2.002 2.786
H15 -3.813 -2.372 -2.035
H16 -4.894 0.515 -3.665
H17 -0.050 -0.530 -3.984
H18 -1.681 4.231 -1.668
H19 -0.224 1.609 1.473
H20 4.337 2.115 -1.355
H21 7.701 -1.486 2.745
H22 7.385 -3.156 -0.074
H23 7.970 0.082 -0.186

NCCO/C=C\C=O:

0.1489 hartree higher:
atom x y z
N1 -1.548 3.567 1.054
C2 1.287 3.558 1.267
C3 2.150 0.922 1.819
O4 1.741 -1.074 -0.086
C5 -1.025 -2.129 0.620
C6 -1.586 -3.468 -1.511
C7 -0.623 -3.827 -4.133
O8 -1.401 -5.145 -5.727
H9 -2.115 2.770 -0.347
H10 -2.385 5.435 1.306
H11 2.118 4.319 -0.368
H12 1.571 4.752 3.255
H13 4.288 0.968 2.287
H14 1.291 0.058 3.818
H15 -1.374 -2.082 2.283
H16 -3.342 -4.532 -1.232
H17 0.959 -2.757 -4.426

Relaxed:
atom x y z
N1 -1.580 3.472 1.249
C2 1.173 3.453 1.411
C3 2.088 0.823 2.038
O4 1.465 -0.902 0.055
C5 -0.709 -2.190 0.318
C6 -1.668 -3.645 -1.527
C7 -0.491 -3.928 -4.002
O8 -1.365 -5.236 -5.677
H9 -2.152 2.666 -0.388
H10 -2.236 5.264 1.228
H11 2.118 4.095 -0.314
H12 1.751 4.702 2.944
H13 4.137 0.777 2.202
H14 1.244 0.175 3.804
H15 -1.646 -1.991 2.129
H16 -3.399 -4.663 -1.172
H17 1.276 -2.871 -4.299

CC(C)[C@H]1C(=O)OC[C@@H]1CF:

0.2747 hartree higher:
atom x y z
C1 -1.019 4.145 -0.930
C2 -2.137 2.139 0.232
C3 -3.670 0.690 -1.611
C4 0.289 0.101 1.380
C5 -0.873 -1.860 2.970
O6 -2.491 -1.443 4.698
O7 -0.602 -4.063 2.000
C8 0.689 -3.952 -0.432
C9 1.522 -1.139 -0.246
C10 4.864 -0.811 0.491
F11 6.074 -2.163 -0.746
H12 0.090 5.471 0.444
H13 0.382 3.763 -2.360
H14 -2.569 5.478 -1.553
H15 -3.171 2.417 1.683
H16 -5.226 1.637 -2.201
H17 -2.514 -0.073 -3.283
H18 -4.537 -1.311 -0.962
H19 1.038 1.240 2.975
H20 -0.586 -3.915 -1.794
H21 2.316 -5.377 -0.557
H22 1.912 -0.292 -2.564
H23 5.170 1.001 0.864
H24 4.542 -1.781 2.409

Relaxed:
atom x y z
C1 -0.921 4.290 -0.959
C2 -2.038 1.924 0.238
C3 -3.633 0.456 -1.661
C4 0.046 0.293 1.431
C5 -1.120 -1.864 2.924
O6 -2.411 -1.701 4.773
O7 -0.530 -4.113 1.859
C8 0.845 -3.754 -0.453
C9 1.841 -1.040 -0.400
C10 4.516 -0.937 0.599
F11 6.113 -2.272 -0.994
H12 0.131 5.399 0.422
H13 0.354 3.816 -2.508
H14 -2.415 5.481 -1.728
H15 -3.261 2.492 1.802
H16 -5.189 1.626 -2.330
H17 -2.522 -0.091 -3.308
H18 -4.444 -1.245 -0.825
H19 1.078 1.473 2.775
H20 -0.441 -4.076 -2.026
H21 2.350 -5.151 -0.511
H22 1.809 -0.212 -2.284
H23 5.197 1.004 0.693
H24 4.641 -1.797 2.471

O=C(F)/C=C/[C@H](O)CCl:

0.0731 hartree higher:
atom x y z
O1 2.353 0.940 5.952
C2 1.318 2.755 4.262
F3 1.087 4.850 5.313
C4 0.722 2.125 1.892
C5 0.994 -0.131 0.802
C6 0.265 -0.688 -1.865
O7 -0.623 1.538 -3.011
C8 -1.741 -2.748 -1.875
Cl9 -2.533 -3.552 -5.054
H10 -0.030 3.730 0.889
H11 1.778 -1.677 1.895
H12 1.933 -1.408 -2.862
H13 -1.176 1.106 -4.688
H14 -1.066 -4.459 -0.962
H15 -3.456 -2.079 -0.968

Relaxed:
atom x y z
O1 2.353 0.940 5.952
C2 1.489 2.453 4.544
F3 1.087 4.850 5.313
C4 0.722 2.125 1.892
C5 0.994 -0.131 0.802
C6 0.265 -0.688 -1.865
O7 -0.623 1.538 -3.011
C8 -1.741 -2.748 -1.875
Cl9 -2.533 -3.552 -5.054
H10 -0.030 3.730 0.889
H11 1.778 -1.677 1.895
H12 1.933 -1.408 -2.862
H13 -1.176 1.106 -4.688
H14 -1.066 -4.459 -0.962
H15 -3.456 -2.079 -0.968

CC(=O)O/C=C(\O)C[Si](C)(C)C:

0.0810 hartree higher:
atom x y z
C1 -8.977 2.508 1.333
C2 -6.380 2.172 2.683
O3 -5.872 2.996 4.627
O4 -5.116 0.718 1.347
C5 -2.475 0.130 2.125
C6 -1.265 -1.321 0.832
O7 -1.888 -2.281 -1.607
C8 1.493 -2.057 1.364
Si9 3.923 -0.838 -0.972
C10 7.133 -1.193 0.560
C11 3.079 2.480 -1.717
C12 3.777 -2.701 -3.937
H13 -10.003 0.789 1.138
H14 -10.292 4.009 2.477
H15 -8.600 3.419 -0.487
H16 -2.052 0.932 3.848
H17 -3.752 -1.785 -1.749
H18 1.876 -1.170 3.222
H19 1.787 -4.140 1.505
H20 7.074 0.048 2.228
H21 8.649 -0.575 -0.685
H22 7.450 -3.113 0.976
H23 3.163 3.721 0.129
H24 1.317 2.758 -2.417
H25 4.560 3.333 -2.877
H26 2.051 -2.485 -4.843
H27 4.161 -4.747 -3.396
H28 5.251 -2.024 -5.241

Relaxed:
atom x y z
C1 -9.014 2.632 1.358
C2 -6.507 2.245 2.614
O3 -5.858 3.128 4.600
O4 -5.016 0.723 1.188
C5 -2.615 0.168 2.125
C6 -1.161 -1.341 0.724
O7 -1.983 -2.316 -1.521
C8 1.475 -2.050 1.358
Si9 3.901 -0.818 -0.969
C10 7.069 -1.119 0.565
C11 3.185 2.567 -1.648
C12 3.833 -2.711 -3.938
H13 -9.968 0.822 1.149
H14 -10.152 3.900 2.494
H15 -8.738 3.420 -0.522
H16 -2.101 0.997 3.906
H17 -3.699 -1.764 -1.773
H18 1.935 -1.317 3.230
H19 1.629 -4.110 1.449
H20 7.185 0.017 2.280
H21 8.565 -0.493 -0.708
H22 7.463 -3.078 1.075
H23 3.199 3.696 0.077
H24 1.325 2.765 -2.512
H25 4.576 3.369 -2.941
H26 1.987 -2.593 -4.840
H27 4.225 -4.699 -3.556
H28 5.256 -2.035 -5.271